Reaction energies (calculated, isolated molecules, 298.15 K, ±0.03 eV)

| reaction | type | heat of reaction (eV) |
| --- | --- | --- |
| C=CC(Cc1ccccc1)S(C)=O + Cl = CC(Cl)C(Cc1ccccc1)S(C)=O | addition of hydrogen chloride to the C=C bond | -0.629 |
| C=CC(Cc1ccccc1)S(C)=O + O = CS(=O)C(CCO)Cc1ccccc1 | addition of water to the C=C bond | -0.489 |
| C=CC(N(C)C)S(C)=O + C = C=CC + CN(C)CS(C)=O | exchange of groups with methane | 0.143 |
| C=CC(N(C)C)S(C)=O + Cl = CC(Cl)C(N(C)C)S(C)=O | addition of hydrogen chloride to the C=C bond | -0.663 |
| C=CC(N)S(C)=O + BrBr = CS(=O)C(N)C(Br)CBr | addition of bromine to the C=C bond | -1.163 |
| C=CC(N)S(C)=O + [H][H] = CCC(N)S(C)=O | hydrogenation of the C=C bond | -1.322 |
| C=CC(NC(C)=O)S(C)=O + [H][H] = CCC(NC(C)=O)S(C)=O | hydrogenation of the C=C bond | -1.370 |
| C=CC(NC(C)=O)S(C)=O + ClCl = C=CC(Cl)(NC(C)=O)S(C)=O + Cl | chlorination of a saturated carbon | -1.144 |
| C=CC(OC(F)(F)F)S(C)=O + ClCl = C=CC(OC(F)(F)F)S(=O)CCl + Cl | chlorination of a saturated carbon | -0.986 |
| C=CC(OC(F)(F)F)S(C)=O + Br = CC(Br)C(OC(F)(F)F)S(C)=O | addition of hydrogen bromide to the C=C bond | -0.719 |
| C=CC(OC)S(C)=O + BrBr = COC(C(Br)CBr)S(C)=O | addition of bromine to the C=C bond | -1.144 |
| C=CC(OC)S(C)=O + [H][H] = CCC(OC)S(C)=O | hydrogenation of the C=C bond | -1.323 |